**Computed bonds broken and formed (isolated molecules, 298.15 K, bond dissociation enthalpies in kJ/mol, ±2 kJ/mol)**

OC1CCCCCNC1 + chlorine (ClCl) → hydrogen chloride (Cl) + OC1CCCCCNC1Cl; broken H-C in OC1CCCCCNC1 380.3, Cl-Cl in chlorine (ClCl) 242.0; formed H-Cl in hydrogen chloride (Cl) 431.1, C-Cl in OC1CCCCCNC1Cl 334.4; ΔH 622.3 - 765.5 = -143.2 kJ/mol

CC(=O)NCNC(=O)CF + water (O) → O=C(CF)NCO + acetamide (CC(N)=O); broken C-N in CC(=O)NCNC(=O)CF 388.2, O-H in water (O) 496.4; formed C-O in O=C(CF)NCO 386.7, N-H in acetamide (CC(N)=O) 466.9; ΔH 884.6 - 853.6 = 31.0 kJ/mol